Bond strengths, calculated (gas phase, 298.15 K, machine-learned potential, ±0.5 kcal/mol)

CC(C)(C)c1ccccc1C=O

bond,radicals formed,bond dissociation enthalpy (kcal/mol)
C-H,CC(C)(C)c1cc[c]cc1C=O + [H],113.1
C-H,CC(C)(C)c1ccc[c]c1C=O + [H],112.5
C-H,CC(C)(C)c1c[c]ccc1C=O + [H],112.4
C-H,CC(C)(C)c1[c]cccc1C=O + [H],110.2
C-H,[CH2]C(C)(C)c1ccccc1C=O + [H],99.3
C-C,C[C](C)C + O=Cc1[c]cccc1,92.5
C-C,CC(C)(C)c1[c]cccc1 + [CH]=O,91.3
C-H,CC(C)(C)c1ccccc1[C]=O + [H],86.7
C-C,[CH3] + C[C](C)c1ccccc1C=O,73.9

CC(C)(C)c1ccccc1CO

bond,radicals formed,bond dissociation enthalpy (kcal/mol)
C-H,CC(C)(C)c1cc[c]cc1CO + [H],113.0
C-H,CC(C)(C)c1c[c]ccc1CO + [H],112.5
C-H,CC(C)(C)c1ccc[c]c1CO + [H],112.5
C-H,CC(C)(C)c1[c]cccc1CO + [H],109.6
O-H,CC(C)(C)c1ccccc1C[O] + [H],106.0
C-H,[CH2]C(C)(C)c1ccccc1CO + [H],100.0
C-C,C[C](C)C + OCc1[c]cccc1,92.5
C-C,CC(C)(C)c1[c]cccc1 + [CH2]O,92.0
C-H,CC(C)(C)c1ccccc1[CH]O + [H],83.0
C-O,[CH2]c1ccccc1C(C)(C)C + [OH],80.5
C-C,[CH3] + C[C](C)c1ccccc1CO,74.3

CC(C)(C)c1ccccc1Cc1ccccc1

bond,radicals formed,bond dissociation enthalpy (kcal/mol)
C-H,CC(C)(C)c1cc[c]cc1Cc1ccccc1 + [H],112.9
C-H,CC(C)(C)c1ccccc1Cc1cc[c]cc1 + [H],112.9
C-H,CC(C)(C)c1c[c]ccc1Cc1ccccc1 + [H],112.5
C-H,CC(C)(C)c1ccccc1Cc1c[c]ccc1 + [H],112.3
C-H,CC(C)(C)c1ccccc1Cc1[c]cccc1 + [H],112.2
C-H,CC(C)(C)c1ccc[c]c1Cc1ccccc1 + [H],112.0
C-H,CC(C)(C)c1[c]cccc1Cc1ccccc1 + [H],109.6
C-H,[CH2]C(C)(C)c1ccccc1Cc1ccccc1 + [H],99.5
C-C,C[C](C)C + [c]1ccccc1Cc1ccccc1,92.9
C-C,[CH2]c1ccccc1C(C)(C)C + [c]1ccccc1,90.1
C-C,CC(C)(C)c1[c]cccc1 + [CH2]c1ccccc1,83.9
C-H,CC(C)(C)c1ccccc1[CH]c1ccccc1 + [H],83.1
C-C,[CH3] + C[C](C)c1ccccc1Cc1ccccc1,75.1